# Enthalpies of isomers, computed (gas phase, 298.15 K, from a machine-learned potential, ±0.3 kcal/mol)

## C21H30

| isomer | enthalpy above the lowest of these (kcal/mol) |
| --- | --- |
| C=Cc1cccc(C)c1CCC[C@H]1CCC[C@H]2CCC[C@H]12 | 0.0 |
| C=Cc1cccc(C)c1CCC[C@H]1CCC[C@H]2CCC[C@@H]12 | 1.0 |
| C=Cc1cccc(C)c1CCC[C@H]1CCC[C@@H]2CCC[C@H]12 | 1.5 |
| C=Cc1cccc(C)c1CCC[C@H]1CCC[C@@H]2CCC[C@@H]12 | 2.5 |

## C7H8F3NO2

| isomer | enthalpy above the lowest of these (kcal/mol) |
| --- | --- |
| CC[C@H]1C(=O)NC(=O)[C@@H]1C(F)(F)F | 0.0 |
| CC[C@H]1C(=O)NC(=O)[C@H]1C(F)(F)F | 3.0 |